Calculated bond lengths and angles of O=Cc1cccc([N+](=O)[O-])c1NC(=O)Nc1cscn1 (isolated molecules, atoms numbered as in the SMILES, hydrogens last):

| bond | length (Å) |
| --- | --- |
| O1=C2 | 1.218 |
| C2-C3 | 1.468 |
| C3:C4 | 1.395 |
| C4:C5 | 1.384 |
| C5:C6 | 1.388 |
| C6:C7 | 1.386 |
| C7-N8 | 1.466 |
| N8=O9 | 1.219 |
| N8-O10 | 1.221 |
| C7:C11 | 1.402 |
| C11-N12 | 1.379 |
| N12-C13 | 1.398 |
| C13=O14 | 1.212 |
| C13-N15 | 1.362 |
| N15-C16 | 1.393 |
| C16:C17 | 1.366 |
| C17:S18 | 1.712 |
| S18:C19 | 1.709 |
| C19:N20 | 1.303 |
| C11:C3 | 1.414 |
| N20:C16 | 1.369 |
| C2-H21 | 1.102 |
| C4-H22 | 1.082 |
| C5-H23 | 1.079 |
| C6-H24 | 1.080 |
| N12-H25 | 1.015 |
| N15-H26 | 1.006 |
| C17-H27 | 1.073 |
| C19-H28 | 1.078 |

| angle | value (degrees) |
| --- | --- |
| O1-C2-C3 | 126.0 |
| C2-C3-C4 | 116.7 |
| C2-C3-C11 | 122.5 |
| C4-C3-C11 | 120.8 |
| C3-C4-C5 | 121.3 |
| C4-C5-C6 | 118.6 |
| C5-C6-C7 | 120.6 |
| C6-C7-N8 | 115.6 |
| C6-C7-C11 | 122.1 |
| N8-C7-C11 | 122.1 |
| C7-N8-O9 | 117.3 |
| C7-N8-O10 | 117.1 |
| O9-N8-O10 | 125.4 |
| C7-C11-N12 | 124.3 |